**Heats of reaction, calculated (isolated molecules, 298.15 K, ±3 kJ/mol)**

reaction	type	reaction enthalpy (kJ/mol)
O=C(O)COC(=O)NCC1CC1 + methanol (CO) = COC(=O)COC(=O)NCC1CC1 + water (O)	esterification with methanol	-21
O=C(O)COC(=O)NCC1CC1 + chlorine (ClCl) = O=C(O)COC(=O)NCC1CC1Cl + hydrogen chloride (Cl)	chlorination of a saturated carbon	-118
O=C(O)COC(=O)NCC1CC1 + methane (C) = methylcyclopropane (CC1CC1) + CNC(=O)OCC(=O)O	exchange of groups with methane	22
O=C(O)COC(=O)NCC1CC1 + methane (C) = CCOC(=O)NCC1CC1 + formic acid (O=CO)	exchange of groups with methane	27
O=C(O)COC(=O)NCC1CC1 = COC(=O)NCC1CC1 + carbon dioxide (O=C=O)	loss of carbon dioxide	-30
O=C(O)COC(=O)NCC1CC1 + water (O) = aminomethylcyclopropane (NCC1CC1) + O=C(O)COC(=O)O	hydrolysis of the C(=O)-N bond	42
O=C(O)COC(=O)NCC1CC1 + hydrogen ([H][H]) = CCCCNC(=O)OCC(=O)O	opening of the three-membered ring with hydrogen	-153
O=C(O)COC(=O)NCC1CC1 + hydrogen ([H][H]) = CC(C)CNC(=O)OCC(=O)O	opening of the three-membered ring with hydrogen	-160
O=C(O)COC(=O)NCCl + methanol (CO) = COC(=O)COC(=O)NCCl + water (O)	esterification with methanol	-22
O=C(O)COC(=O)NCCl + water (O) = NCCl + O=C(O)COC(=O)O	hydrolysis of the C(=O)-N bond	21
O=C(O)COC(=O)NCCl + methane (C) = acetic acid (CC(=O)O) + COC(=O)NCCl	exchange of groups with methane	5
O=C(O)COC(=O)NCCl + methane (C) = CCOC(=O)NCCl + formic acid (O=CO)	exchange of groups with methane	23
O=C(O)COC(=O)NCCl = COC(=O)NCCl + carbon dioxide (O=C=O)	loss of carbon dioxide	-33
O=C(O)COC(=O)NCCl + chlorine (ClCl) = O=C(O)COC(=O)NC(Cl)Cl + hydrogen chloride (Cl)	chlorination of a saturated carbon	-104
O=C(O)COC(=O)NCCl + water (O) = O=C(O)COC(=O)NCO + hydrogen chloride (Cl)	exchange of chlorine for hydroxyl	4
O=C(O)COC(=O)NCCl + methylamine (CN) = CNC(=O)COC(=O)NCCl + water (O)	condensation of the acid with methylamine	-28
O=C(O)COC(=O)NCF + water (O) = NCF + O=C(O)COC(=O)O	hydrolysis of the C(=O)-N bond	19
O=C(O)COC(=O)NCF + methanol (CO) = COC(=O)COC(=O)NCF + water (O)	esterification with methanol	-19
O=C(O)COC(=O)NCF + chlorine (ClCl) = O=C(O)COC(=O)NC(F)Cl + hydrogen chloride (Cl)	chlorination of a saturated carbon	-121
O=C(O)COC(=O)NCF + methane (C) = acetic acid (CC(=O)O) + COC(=O)NCF	exchange of groups with methane	3
O=C(O)COC(=O)NCF = COC(=O)NCF + carbon dioxide (O=C=O)	loss of carbon dioxide	-35
O=C(O)COC(=O)NCF + methylamine (CN) = CNC(=O)COC(=O)NCF + water (O)	condensation of the acid with methylamine	-36
O=C(O)COC(=O)NCF + water (O) = O=C(O)CO + O=C(O)NCF	hydrolysis of the C(=O)-O bond	2
O=C(O)COC(=O)NCF + methane (C) = CCOC(=O)NCF + formic acid (O=CO)	exchange of groups with methane	22
O=C(O)COC(=O)NCO + water (O) = NCO + O=C(O)COC(=O)O	hydrolysis of the C(=O)-N bond	39
O=C(O)COC(=O)NCO = O=CNC(=O)OCC(=O)O + hydrogen ([H][H])	loss of hydrogen from the alcohol	46
O=C(O)COC(=O)NCO + chlorine (ClCl) = O=C(O)COC(=O)NC(O)Cl + hydrogen chloride (Cl)	chlorination of a saturated carbon	-128
O=C(O)COC(=O)NCO = COC(=O)NCO + carbon dioxide (O=C=O)	loss of carbon dioxide	-32
O=C(O)COC(=O)NCO + methanol (CO) = COC(=O)COC(=O)NCO + water (O)	esterification with methanol	-21
O=C(O)COC(=O)NCO + methane (C) = acetic acid (CC(=O)O) + COC(=O)NCO	exchange of groups with methane	6
O=C(O)COC(=O)NCO + water (O) = O=C(O)CO + O=C(O)NCO	hydrolysis of the C(=O)-O bond	4
O=C(O)COC(=O)NCO + methylamine (CN) = CNC(=O)COC(=O)NCO + water (O)	condensation of the acid with methylamine	-33
O=C(O)COC(=O)NCc1ccccc1 = COC(=O)NCc1ccccc1 + carbon dioxide (O=C=O)	loss of carbon dioxide	-28
O=C(O)COC(=O)NCc1ccccc1 + methanol (CO) = COC(=O)COC(=O)NCc1ccccc1 + water (O)	esterification with methanol	-22
O=C(O)COC(=O)NCc1ccccc1 + nitric acid (O[N+](=O)[O-]) = O=C(O)COC(=O)NCc1ccccc1[N+](=O)[O-] + water (O)	nitration of the aromatic ring with nitric acid	-124
O=C(O)COC(=O)NCc1ccccc1 + chlorine (ClCl) = O=C(NCc1ccccc1)OC(Cl)C(=O)O + hydrogen chloride (Cl)	chlorination of a saturated carbon	-103
O=C(O)COC(=O)NCc1ccccc1 + water (O) = O=C(O)CO + O=C(O)NCc1ccccc1	hydrolysis of the C(=O)-O bond	8
O=C(O)COC(=O)NCc1ccccc1 + nitric acid (O[N+](=O)[O-]) = O=C(O)COC(=O)NCc1cccc([N+](=O)[O-])c1 + water (O)	nitration of the aromatic ring with nitric acid	-130
O=C(O)COC(=O)NCc1ccccc1 + chlorine (ClCl) = O=C(O)COC(=O)NCc1cccc(Cl)c1 + hydrogen chloride (Cl)	chlorination of the aromatic ring	-123
O=C(O)COC(=O)NCc1ccccc1 + methylamine (CN) = CNC(=O)COC(=O)NCc1ccccc1 + water (O)	condensation of the acid with methylamine	-35
O=CCNC(=O)OCC(=O)O + water (O) = O=C(O)COC(=O)NCC(O)O	hydration of the carbonyl group	-37
O=CCNC(=O)OCC(=O)O + methanol (CO) = COC(O)CNC(=O)OCC(=O)O	addition of methanol to the carbonyl group	-52
O=CCNC(=O)OCC(=O)O + methylamine (CN) = CNC(=O)COC(=O)NCC=O + water (O)	condensation of the acid with methylamine	-33
O=CCNC(=O)OCC(=O)O + water (O) = NCC=O + O=C(O)COC(=O)O	hydrolysis of the C(=O)-N bond	38
O=CCNC(=O)OCC(=O)O + hydrogen peroxide (OO) = O=C(O)CNC(=O)OCC(=O)O + water (O)	oxidation of the C(=O)-H group with hydrogen peroxide	-367
O=CCNC(=O)OCC(=O)O = COC(=O)NCC=O + carbon dioxide (O=C=O)	loss of carbon dioxide	-31
O=CCNC(=O)OCC(=O)O + hydroxylamine (NO) = O=C(O)COC(=O)NCC=NO + water (O)	oxime formation	-48
O=CCNC(=O)OCC(=O)O + chlorine (ClCl) = O=CC(Cl)NC(=O)OCC(=O)O + hydrogen chloride (Cl)	chlorination of a saturated carbon	-118
O=CCNC(=O)OCC=O + hydroxylamine (NO) = O=CCOC(=O)NCC=NO + water (O)	oxime formation	-52
O=CCNC(=O)OCC=O + methanol (CO) = COC(O)COC(=O)NCC=O	addition of methanol to the carbonyl group	-52
O=CCNC(=O)OCC=O + hydrogen ([H][H]) = O=CCOC(=O)NCCO	hydrogenation of the C=O bond	-77
O=CCNC(=O)OCC=O + chlorine (ClCl) = O=CCOC(=O)NC(Cl)C=O + hydrogen chloride (Cl)	chlorination of a saturated carbon	-115
O=CCNC(=O)OCC=O + water (O) = NCC=O + O=CCOC(=O)O	hydrolysis of the C(=O)-N bond	38
O=CCNC(=O)OCC=O + methylamine (CN) = CN=CCNC(=O)OCC=O + water (O)	imine formation with methylamine	-27
O=CCNC(=O)OCC=O + hydrogen cyanide (C#N) = N#CC(O)COC(=O)NCC=O	addition of hydrogen cyanide to the carbonyl group	-66
O=CCNC(=O)OCC=O + hydrogen ([H][H]) = O=CCNC(=O)OCCO	hydrogenation of the C=O bond	-87
O=CCNC(=O)OCCO = O=CCNC(=O)OCC=O + hydrogen ([H][H])	loss of hydrogen from the alcohol	87
O=CCNC(=O)OCCO + water (O) = NCC=O + O=C(O)OCCO	hydrolysis of the C(=O)-N bond	38
O=CCNC(=O)OCCO + chlorine (ClCl) = O=CCNC(=O)OC(Cl)CO + hydrogen chloride (Cl)	chlorination of a saturated carbon	-119
O=CCNC(=O)OCCO + water (O) = O=C(NCC(O)O)OCCO	hydration of the carbonyl group	-34
O=CCNC(=O)OCCO + hydrogen cyanide (C#N) = N#CC(O)CNC(=O)OCCO	addition of hydrogen cyanide to the carbonyl group	-58
O=CCNC(=O)OCCO + methane (C) = CCOC(=O)NCC=O + methanol (CO)	exchange of groups with methane	27
O=CCNC(=O)OCCO + hydrogen ([H][H]) = O=C(NCCO)OCCO	hydrogenation of the C=O bond	-73
O=CCNC(=O)OCCO + methane (C) = acetaldehyde (CC=O) + CNC(=O)OCCO	exchange of groups with methane	16